## Enthalpies of isomers, computed (isolated molecules, 298.15 K)

### C14H25ClN2O3 (±1.3 kJ/mol)

isomer	relative enthalpy (kJ/mol)
CO/C(=N/O[C@@H](CCO)C[C@H]1CC[C@@H]1Cl)N1CCCC1	16
CO/C(=N/O[C@@H](CCO)C[C@@H]1CC[C@@H]1Cl)N1CCCC1	8
CO/C(=N/O[C@@H](CCO)C[C@@H]1CC[C@H]1Cl)N1CCCC1	0
CO/C(=N\O[C@@H](CCO)C[C@@H]1CC[C@@H]1Cl)N1CCCC1	24

### C12H16F3N5O4 (±4 kJ/mol)

isomer	relative enthalpy (kJ/mol)
CN(C)C[C@@](C)(COC(F)(F)F)c1nnc(C(=O)O)nc1C(N)=O	0
CN(C(=O)CC(F)(F)F)[C@@]1(N[C@@H](C=O)c2nnno2)CCCCO1	174

### C9H15NO2 (±2 kJ/mol)

isomer	relative enthalpy (kJ/mol)
C=C[C@@H]1CCC[C@H](NC(C)=O)O1	0
CC(=O)N[C@@H]1C[C@@H](C2CC2)CO1	44
NC(=O)[C@@H]1CCC[C@H](C2CC2)O1	9
C=CCN[C@@H](C(=O)O)C1CCC1	91

### C10H12O3S (±3 kJ/mol)

isomer	relative enthalpy (kJ/mol)
CC(=O)OCc1cccc([S@@](C)=O)c1	40
C[S@@](=O)[C@@H](Cc1ccccc1)C(=O)O	0